Effects of one substituent (computed, gas phase, 298.15 K, ±2 kJ/mol)

Deprotonation enthalpy:

| substituent | molecule | product | deprotonation enthalpy (kJ/mol) |
| --- | --- | --- | --- |
| carbamoyl | NC(=O)CC(N)O | [NH-]C(O)CC(N)=O | 1533 |
| 4-nitrophenyl | NC(O)Cc1ccc([N+](=O)[O-])cc1 | [NH-]C(O)Cc1ccc([N+](=O)[O-])cc1 | 1540 |
| methylsulfonyl | CS(=O)(=O)CC(N)O | CS(=O)(=O)CC([NH-])O | 1542 |
| hydroxymethyl | NC(O)CCO | [NH-]C(O)CCO | 1552 |
| 4-(trifluoromethyl)phenyl | NC(O)Cc1ccc(C(F)(F)F)cc1 | [NH-]C(O)Cc1ccc(C(F)(F)F)cc1 | 1554 |
| trifluoromethyl | NC(O)CC(F)(F)F | [NH-]C(O)CC(F)(F)F | 1566 |
| 2-hydroxyethyl | NC(O)CCCO | [NH-]C(O)CCCO | 1566 |
| 4-fluorophenyl | NC(O)Cc1ccc(F)cc1 | [NH-]C(O)Cc1ccc(F)cc1 | 1569 |
| chloromethyl | NC(O)CCCl | [NH-]C(O)CCCl | 1575 |
| methylthio | CSCC(N)O | CSCC([NH-])O | 1575 |
| acetoxy | CC(=O)OCC(N)O | CC(=O)OCC([NH-])O | 1578 |
| phenoxy | NC(O)COc1ccccc1 | [NH-]C(O)COc1ccccc1 | 1579 |
| acetyl | CC(=O)CC(N)O | CC(=O)CC([NH-])O | 1580 |
| amino | NCC(N)O | [NH-]C(O)CN | 1587 |
| vinyl | C=CCC(N)O | C=CCC([NH-])O | 1590 |
| cyclobutyl | NC(O)CC1CCC1 | [NH-]C(O)CC1CCC1 | 1596 |
| ethyl | CCCC(N)O | CCCC([NH-])O | 1598 |
| isopropyl | CC(C)CC(N)O | CC(C)CC([NH-])O | 1599 |
| H | CC(N)O | CC([NH-])O | 1605 |
| dimethylamino | CN(C)CC(N)O | CN(C)CC([NH-])O | 1609 |

| substituent | molecule | product | deprotonation enthalpy (kJ/mol) |
| --- | --- | --- | --- |
| carbamoyl | NC(=O)CNC(=O)NCCO | NC(=O)CNC(=O)[N-]CCO | 1420 |
| bromo | O=C(NCBr)NCCO | O=C([N-]CCO)NCBr | 1423 |
| carboxy | O=C(O)CNC(=O)NCCO | O=C(O)CNC(=O)[N-]CCO | 1428 |
| nitro | O=C(NCCO)NC[N+](=O)[O-] | O=C([N-]CCO)NC[N+](=O)[O-] | 1430 |
| chloro | O=C(NCCl)NCCO | O=C([N-]CCO)NCCl | 1434 |
| trifluoromethyl | O=C(NCCO)NCC(F)(F)F | O=C([N-]CCO)NCC(F)(F)F | 1439 |
| methylthio | CSCNC(=O)NCCO | CSCNC(=O)[N-]CCO | 1445 |
| fluoro | O=C(NCF)NCCO | O=C([N-]CCO)NCF | 1447 |
| hydroxy | O=C(NCO)NCCO | O=C([N-]CCO)NCO | 1447 |
| mercapto | O=C(NCS)NCCO | O=C([N-]CCO)NCS | 1448 |
| methoxycarbonyl | COC(=O)CNC(=O)NCCO | COC(=O)CNC(=O)[N-]CCO | 1452 |
| acetoxy | CC(=O)OCNC(=O)NCCO | CC(=O)OCNC(=O)[N-]CCO | 1453 |
| benzyl | O=C(NCCO)NCCc1ccccc1 | O=C([N-]CCO)NCCc1ccccc1 | 1460 |
| vinyl | C=CCNC(=O)NCCO | C=CCNC(=O)[N-]CCO | 1467 |
| ethyl | CCCNC(=O)NCCO | CCCNC(=O)[N-]CCO | 1468 |
| aminomethyl | NCCNC(=O)NCCO | NCCNC(=O)[N-]CCO | 1473 |
| methyl | CCNC(=O)NCCO | CCNC(=O)[N-]CCO | 1474 |
| H | CNC(=O)NCCO | CNC(=O)[N-]CCO | 1475 |
| dimethylamino | CN(C)CNC(=O)NCCO | CN(C)CNC(=O)[N-]CCO | 1476 |
| amino | NCNC(=O)NCCO | NCNC(=O)[N-]CCO | 1478 |

Hydrogenation of the C=O bond with [H][H]:

| substituent | molecule | product | reaction enthalpy (kJ/mol) |
| --- | --- | --- | --- |
| carboxy | O=C(O)CC(=O)CCCO | O=C(O)CC(O)CCCO | -66 |
| acetoxy | CC(=O)OCC(=O)CCCO | CC(=O)OCC(O)CCCO | -64 |
| hydroxymethyl | O=C(CCO)CCCO | OCCCC(O)CCO | -59 |
| dimethylamino | CN(C)CC(=O)CCCO | CN(C)CC(O)CCCO | -59 |
| isopropenyl | C=C(C)CC(=O)CCCO | C=C(C)CC(O)CCCO | -58 |
| 4-(trifluoromethyl)phenyl | O=C(CCCO)Cc1ccc(C(F)(F)F)cc1 | OCCCC(O)Cc1ccc(C(F)(F)F)cc1 | -56 |
| H | CC(=O)CCCO | CC(O)CCCO | -55 |
| methylthio | CSCC(=O)CCCO | CSCC(O)CCCO | -54 |